# Reaction enthalpies from bond strengths (computed, gas phase, 298.15 K, bond dissociation enthalpies in kcal/mol, from a machine-learned potential, ±0.6 kcal/mol)

CNc1cccc(C(=O)O)c1 + S (hydrogen sulfide) → O=C(O)S + CNc1ccccc1; broken C-C in CNc1cccc(C(=O)O)c1 107.1, S-H in S (hydrogen sulfide) 90.9; formed C-S in O=C(O)S 78.1, C-H in CNc1ccccc1 112.2; ΔH 198.0 - 190.3 = 7.7 kcal/mol

CC(C)(C)CC(C)(C)C(F)(F)F + N (ammonia) → CN (methylamine) + CC(CC(C)(C)C)C(F)(F)F; broken C-C in CC(C)(C)CC(C)(C)C(F)(F)F 82.6, N-H in N (ammonia) 107.2; formed C-N in CN (methylamine) 84.2, C-H in CC(CC(C)(C)C)C(F)(F)F 97.1; ΔH 189.8 - 181.3 = 8.5 kcal/mol